**Calculated enthalpies of isomers of C7H7BrS (gas phase, 298.15 K, ±0.4 kcal/mol)**

isomer          enthalpy above the lowest of these (kcal/mol)
Brc1cscc1C1CC1  27.5
CSc1ccccc1Br    5.8
CSc1cccc(Br)c1  3.9
Cc1cccc(S)c1Br  0.0